## Bond lengths and angles, calculated (gas phase, atoms numbered as in the SMILES, hydrogens last)

### N#C[C@@H]1C[C@H](OC(F)(F)F)CCN1

{"bond": "N1#C2", "length_angstrom": 1.156}
{"bond": "C2-C3", "length_angstrom": 1.467}
{"bond": "C3-C4", "length_angstrom": 1.530}
{"bond": "C4-C5", "length_angstrom": 1.517}
{"bond": "C5-O6", "length_angstrom": 1.445}
{"bond": "O6-C7", "length_angstrom": 1.335}
{"bond": "C7-F8", "length_angstrom": 1.341}
{"bond": "C7-F9", "length_angstrom": 1.341}
{"bond": "C7-F10", "length_angstrom": 1.319}
{"bond": "C5-C11", "length_angstrom": 1.514}
{"bond": "C11-C12", "length_angstrom": 1.521}
{"bond": "C12-N13", "length_angstrom": 1.459}
{"bond": "N13-C3", "length_angstrom": 1.457}

{"angle": "N1-C2-C3", "value_degrees": 179.4}
{"angle": "C2-C3-C4", "value_degrees": 110.5}
{"angle": "C2-C3-N13", "value_degrees": 109.4}
{"angle": "C4-C3-N13", "value_degrees": 109.3}
{"angle": "C3-C4-C5", "value_degrees": 109.1}
{"angle": "C4-C5-O6", "value_degrees": 109.0}
{"angle": "C4-C5-C11", "value_degrees": 111.4}
{"angle": "O6-C5-C11", "value_degrees": 107.9}
{"angle": "C5-O6-C7", "value_degrees": 115.6}
{"angle": "O6-C7-F8", "value_degrees": 112.7}
{"angle": "O6-C7-F9", "value_degrees": 112.5}
{"angle": "O6-C7-F10", "value_degrees": 108.6}
{"angle": "F8-C7-F9", "value_degrees": 106.2}
{"angle": "F8-C7-F10", "value_degrees": 108.4}

### N#C[C@@H]1C[C@@H](Oc2cn[nH]c2)[C@@H]2CCC[C@H]2S1

{"bond": "N1#C2", "length_angstrom": 1.157}
{"bond": "C2-C3", "length_angstrom": 1.467}
{"bond": "C3-C4", "length_angstrom": 1.533}
{"bond": "C4-C5", "length_angstrom": 1.527}
{"bond": "C5-O6", "length_angstrom": 1.424}
{"bond": "O6-C7", "length_angstrom": 1.361}
{"bond": "C7:C8", "length_angstrom": 1.411}
{"bond": "C8:N9", "length_angstrom": 1.334}
{"bond": "N9:N10", "length_angstrom": 1.335}
{"bond": "N10:C11", "length_angstrom": 1.355}
{"bond": "C5-C12", "length_angstrom": 1.509}
{"bond": "C12-C13", "length_angstrom": 1.528}
{"bond": "C13-C14", "length_angstrom": 1.549}
{"bond": "C14-C15", "length_angstrom": 1.548}
{"bond": "C15-C16", "length_angstrom": 1.524}
{"bond": "C16-S17", "length_angstrom": 1.800}
{"bond": "S17-C3", "length_angstrom": 1.822}
{"bond": "C11:C7", "length_angstrom": 1.377}
{"bond": "C16-C12", "length_angstrom": 1.526}

{"angle": "N1-C2-C3", "value_degrees": 176.6}
{"angle": "C2-C3-C4", "value_degrees": 110.3}
{"angle": "C2-C3-S17", "value_degrees": 110.5}
{"angle": "C4-C3-S17", "value_degrees": 112.7}
{"angle": "C3-C4-C5", "value_degrees": 112.9}
{"angle": "C4-C5-O6", "value_degrees": 109.9}
{"angle": "C4-C5-C12", "value_degrees": 111.3}
{"angle": "O6-C5-C12", "value_degrees": 107.6}
{"angle": "C5-O6-C7", "value_degrees": 115.3}
{"angle": "O6-C7-C8", "value_degrees": 130.6}
{"angle": "O6-C7-C11", "value_degrees": 123.9}
{"angle": "C8-C7-C11", "value_degrees": 105.4}
{"angle": "C7-C8-N9", "value_degrees": 110.7}
{"angle": "C8-N9-N10", "value_degrees": 104.8}

### N#C[C@@H]1C[C@@H](Oc2cn[nH]c2)[C@H]2CCC[C@@H]2S1

{"bond": "N1#C2", "length_angstrom": 1.156}
{"bond": "C2-C3", "length_angstrom": 1.460}
{"bond": "C3-C4", "length_angstrom": 1.533}
{"bond": "C4-C5", "length_angstrom": 1.528}
{"bond": "C5-O6", "length_angstrom": 1.427}
{"bond": "O6-C7", "length_angstrom": 1.358}
{"bond": "C7:C8", "length_angstrom": 1.408}
{"bond": "C8:N9", "length_angstrom": 1.329}
{"bond": "N9:N10", "length_angstrom": 1.336}
{"bond": "N10:C11", "length_angstrom": 1.360}
{"bond": "C5-C12", "length_angstrom": 1.515}
{"bond": "C12-C13", "length_angstrom": 1.530}
{"bond": "C13-C14", "length_angstrom": 1.550}
{"bond": "C14-C15", "length_angstrom": 1.546}
{"bond": "C15-C16", "length_angstrom": 1.523}
{"bond": "C16-S17", "length_angstrom": 1.801}
{"bond": "S17-C3", "length_angstrom": 1.827}
{"bond": "C11:C7", "length_angstrom": 1.380}
{"bond": "C16-C12", "length_angstrom": 1.524}

{"angle": "N1-C2-C3", "value_degrees": 178.3}
{"angle": "C2-C3-C4", "value_degrees": 110.1}
{"angle": "C2-C3-S17", "value_degrees": 107.7}
{"angle": "C4-C3-S17", "value_degrees": 113.3}
{"angle": "C3-C4-C5", "value_degrees": 112.3}
{"angle": "C4-C5-O6", "value_degrees": 110.4}
{"angle": "C4-C5-C12", "value_degrees": 111.4}
{"angle": "O6-C5-C12", "value_degrees": 107.3}
{"angle": "C5-O6-C7", "value_degrees": 116.1}
{"angle": "O6-C7-C8", "value_degrees": 123.6}
{"angle": "O6-C7-C11", "value_degrees": 131.0}
{"angle": "C8-C7-C11", "value_degrees": 105.5}
{"angle": "C7-C8-N9", "value_degrees": 111.1}
{"angle": "C8-N9-N10", "value_degrees": 104.8}

### N#C[C@@H]1C[C@H](Oc2cn[nH]c2)[C@@H]2CCC[C@@H]2S1

{"bond": "N1#C2", "length_angstrom": 1.156}
{"bond": "C2-C3", "length_angstrom": 1.461}
{"bond": "C3-C4", "length_angstrom": 1.527}
{"bond": "C4-C5", "length_angstrom": 1.516}
{"bond": "C5-O6", "length_angstrom": 1.427}
{"bond": "O6-C7", "length_angstrom": 1.360}
{"bond": "C7:C8", "length_angstrom": 1.411}
{"bond": "C8:N9", "length_angstrom": 1.333}
{"bond": "N9:N10", "length_angstrom": 1.336}
{"bond": "N10:C11", "length_angstrom": 1.355}
{"bond": "C5-C12", "length_angstrom": 1.522}
{"bond": "C12-C13", "length_angstrom": 1.535}
{"bond": "C13-C14", "length_angstrom": 1.547}
{"bond": "C14-C15", "length_angstrom": 1.540}
{"bond": "C15-C16", "length_angstrom": 1.529}
{"bond": "C16-S17", "length_angstrom": 1.815}
{"bond": "S17-C3", "length_angstrom": 1.820}
{"bond": "C11:C7", "length_angstrom": 1.377}
{"bond": "C16-C12", "length_angstrom": 1.531}

{"angle": "N1-C2-C3", "value_degrees": 178.8}
{"angle": "C2-C3-C4", "value_degrees": 110.8}
{"angle": "C2-C3-S17", "value_degrees": 107.6}
{"angle": "C4-C3-S17", "value_degrees": 111.9}
{"angle": "C3-C4-C5", "value_degrees": 111.1}
{"angle": "C4-C5-O6", "value_degrees": 105.1}
{"angle": "C4-C5-C12", "value_degrees": 114.6}
{"angle": "O6-C5-C12", "value_degrees": 111.1}
{"angle": "C5-O6-C7", "value_degrees": 115.7}
{"angle": "O6-C7-C8", "value_degrees": 130.6}
{"angle": "O6-C7-C11", "value_degrees": 124.0}
{"angle": "C8-C7-C11", "value_degrees": 105.3}
{"angle": "C7-C8-N9", "value_degrees": 110.9}
{"angle": "C8-N9-N10", "value_degrees": 104.7}

### N#C[C@@H]1C[C@@H](S(=O)(=O)Nc2cccc(CCO)c2)O[C@@H](Cl)O1

{"bond": "N1#C2", "length_angstrom": 1.155}
{"bond": "C2-C3", "length_angstrom": 1.463}
{"bond": "C3-C4", "length_angstrom": 1.522}
{"bond": "C4-C5", "length_angstrom": 1.521}
{"bond": "C5-S6", "length_angstrom": 1.827}
{"bond": "S6=O7", "length_angstrom": 1.427}
{"bond": "S6=O8", "length_angstrom": 1.425}
{"bond": "S6-N9", "length_angstrom": 1.629}
{"bond": "N9-C10", "length_angstrom": 1.428}
{"bond": "C10:C11", "length_angstrom": 1.392}
{"bond": "C11:C12", "length_angstrom": 1.388}
{"bond": "C12:C13", "length_angstrom": 1.390}
{"bond": "C13:C14", "length_angstrom": 1.394}
{"bond": "C14-C15", "length_angstrom": 1.503}
{"bond": "C15-C16", "length_angstrom": 1.518}
{"bond": "C16-O17", "length_angstrom": 1.419}
{"bond": "C14:C18", "length_angstrom": 1.395}
{"bond": "C5-O19", "length_angstrom": 1.415}
{"bond": "O19-C20", "length_angstrom": 1.381}
{"bond": "C20-Cl21", "length_angstrom": 1.830}
{"bond": "C20-O22", "length_angstrom": 1.366}
{"bond": "O22-C3", "length_angstrom": 1.430}
{"bond": "C18:C10", "length_angstrom": 1.391}

{"angle": "N1-C2-C3", "value_degrees": 177.4}
{"angle": "C2-C3-C4", "value_degrees": 111.4}
{"angle": "C2-C3-O22", "value_degrees": 106.9}
{"angle": "C4-C3-O22", "value_degrees": 108.4}
{"angle": "C3-C4-C5", "value_degrees": 108.8}
{"angle": "C4-C5-S6", "value_degrees": 109.7}
{"angle": "C4-C5-O19", "value_degrees": 113.4}
{"angle": "S6-C5-O19", "value_degrees": 113.6}
{"angle": "C5-S6-O7", "value_degrees": 109.4}
{"angle": "C5-S6-O8", "value_degrees": 103.9}
{"angle": "C5-S6-N9", "value_degrees": 105.8}
{"angle": "O7-S6-O8", "value_degrees": 120.9}
{"angle": "O7-S6-N9", "value_degrees": 106.3}
{"angle": "O8-S6-N9", "value_degrees": 109.7}

### N#C[C@@H]1C[C@@H](S(=O)(=O)Nc2cccc(CCO)c2)O[C@H](Cl)O1

{"bond": "N1#C2", "length_angstrom": 1.156}
{"bond": "C2-C3", "length_angstrom": 1.478}
{"bond": "C3-C4", "length_angstrom": 1.526}
{"bond": "C4-C5", "length_angstrom": 1.513}
{"bond": "C5-S6", "length_angstrom": 1.796}
{"bond": "S6=O7", "length_angstrom": 1.423}
{"bond": "S6=O8", "length_angstrom": 1.423}
{"bond": "S6-N9", "length_angstrom": 1.634}
{"bond": "N9-C10", "length_angstrom": 1.431}
{"bond": "C10:C11", "length_angstrom": 1.391}
{"bond": "C11:C12", "length_angstrom": 1.389}
{"bond": "C12:C13", "length_angstrom": 1.391}
{"bond": "C13:C14", "length_angstrom": 1.394}
{"bond": "C14-C15", "length_angstrom": 1.502}
{"bond": "C15-C16", "length_angstrom": 1.518}
{"bond": "C16-O17", "length_angstrom": 1.419}
{"bond": "C14:C18", "length_angstrom": 1.393}
{"bond": "C5-O19", "length_angstrom": 1.420}
{"bond": "O19-C20", "length_angstrom": 1.379}
{"bond": "C20-Cl21", "length_angstrom": 1.814}
{"bond": "C20-O22", "length_angstrom": 1.380}
{"bond": "O22-C3", "length_angstrom": 1.423}
{"bond": "C18:C10", "length_angstrom": 1.391}

{"angle": "N1-C2-C3", "value_degrees": 175.1}
{"angle": "C2-C3-C4", "value_degrees": 111.4}
{"angle": "C2-C3-O22", "value_degrees": 112.6}
{"angle": "C4-C3-O22", "value_degrees": 111.2}
{"angle": "C3-C4-C5", "value_degrees": 108.1}
{"angle": "C4-C5-S6", "value_degrees": 110.8}
{"angle": "C4-C5-O19", "value_degrees": 109.8}
{"angle": "S6-C5-O19", "value_degrees": 106.5}
{"angle": "C5-S6-O7", "value_degrees": 108.6}
{"angle": "C5-S6-O8", "value_degrees": 104.8}
{"angle": "C5-S6-N9", "value_degrees": 104.4}
{"angle": "O7-S6-O8", "value_degrees": 122.1}
{"angle": "O7-S6-N9", "value_degrees": 106.4}
{"angle": "O8-S6-N9", "value_degrees": 109.3}